**Calculated bonds broken and formed (isolated molecules, 298.15 K, bond dissociation enthalpies in kJ/mol, from a machine-learned potential, ±2 kJ/mol)**

CC(=O)NCCC(C)N + F (hydrogen fluoride) → CC(=O)NCCC(C)F + N (ammonia)
Broken: C-N in CC(=O)NCCC(C)N 370, F-H in F (hydrogen fluoride) 570
Formed: C-F in CC(=O)NCCC(C)F 486, N-H in N (ammonia) 449
ΔH = 940 - 935 = 5 kJ/mol

CC(=O)NCCC(C)O + C (methane) → CC(=O)NCCC(C)C + O (water)
Broken: C-O in CC(=O)NCCC(C)O 419, C-H in C (methane) 438
Formed: C-C in CC(=O)NCCC(C)C 370, O-H in O (water) 496
ΔH = 857 - 866 = -9 kJ/mol